Calculated interaction energies (isolated molecules, molecules kept rigid in the shapes that they have in contact, zero with the same shapes far apart, ±0.1 kcal/mol)

formaldehyde (C=O) and hydrogen ([H][H]), O···H:

distance (Å): interaction energy (kcal/mol)
- 2.20: -0.2
- 2.40: -0.8
- 2.60: -0.9
- 2.80: -0.8
- 3.00: -0.7
- 3.30: -0.5
- 3.60: -0.4
- 4.10: -0.2
- 4.60: -0.1
- 5.60: 0.0
- 6.60: 0.0
- 8.60: 0.0

FC1C=C1 and dimethylamine (CNC), C···N:

- 3.00: -1.4
- 3.20: -3.2
- 3.40: -3.6
- 3.60: -3.4
- 3.80: -2.9
- 4.10: -2.2
- 4.40: -1.6
- 4.90: -0.9
- 5.40: -0.6
- 6.40: -0.2
- 7.40: -0.1
- 9.40: 0.0

S/C=C/C=N/Cl and thiophene (c1ccsc1), H···S:

- 2.45: -3.1
- 2.65: -4.8
- 2.85: -5.2
- 3.05: -5.0
- 3.25: -4.5
- 3.55: -3.6
- 3.85: -2.8
- 4.35: -1.8
- 4.85: -1.1
- 5.85: -0.5
- 6.85: -0.2
- 8.85: -0.1

C=NCC(C)=O and acetonitrile (CC#N), C···C:

- 2.87: -3.8
- 3.07: -6.4
- 3.27: -7.0
- 3.47: -6.7
- 3.67: -6.0
- 3.97: -4.9
- 4.27: -3.9
- 4.77: -2.7
- 5.27: -1.9
- 6.27: -1.0
- 7.27: -0.6
- 9.27: -0.3

NC1=CCCC1 and uracil (O=c1cc[nH]c(=O)[nH]1), N···H:

- 1.56: -5.6
- 1.76: -10.4
- 1.96: -11.5
- 2.16: -10.9
- 2.36: -9.7
- 2.66: -7.5
- 2.96: -5.6
- 3.46: -3.4
- 3.96: -2.1
- 4.96: -0.9
- 5.96: -0.4
- 7.96: -0.1

COCSCF and chloromethane (CCl), C···Cl:

- 3.35: -1.5
- 3.55: -3.2
- 3.75: -3.6
- 3.95: -3.4
- 4.15: -2.9
- 4.45: -2.2
- 4.75: -1.6
- 5.25: -1.0
- 5.75: -0.6
- 6.75: -0.3
- 7.75: -0.1
- 9.75: -0.1